**Calculated conformers (gas phase, atoms numbered as in the SMILES, hydrogens last, machine-learned potential, ±0.1 kcal/mol)**

CN(C)[C@H]1N[C@H]1CCO:

| conformer | shape | relative energy (kcal/mol) |
| --- | --- | --- |
| 1 | C1-N2-C4-N5 -160°; N5-C6-C7-C8 12°; C6-C7-C8-O9 75°; C7-C8-O9-H23 -38°; hydrogen bond O9-H···N2 1.82 Å | 0.00 |
| 2 | C1-N2-C4-N5 -157°; N5-C6-C7-C8 -76°; C6-C7-C8-O9 61°; C7-C8-O9-H23 -61° | 0.44 |
| 3 | C1-N2-C4-N5 -158°; N5-C6-C7-C8 -75°; C6-C7-C8-O9 -65°; C7-C8-O9-H23 173° | 1.68 |
| 4 | C1-N2-C4-N5 -161°; N5-C6-C7-C8 -174°; C6-C7-C8-O9 -63°; C7-C8-O9-H23 176° | 1.72 |

CN(C)[C@H]1N[C@@H]1CCO:

| conformer | shape | relative energy (kcal/mol) |
| --- | --- | --- |
| 1 | C1-N2-C4-N5 -152°; N5-C6-C7-C8 -152°; C6-C7-C8-O9 -61°; C7-C8-O9-H23 -178° | 0.00 |
| 2 | C1-N2-C4-N5 -154°; N5-C6-C7-C8 79°; C6-C7-C8-O9 62°; C7-C8-O9-H23 67° | 0.11 |
| 3 | C1-N2-C4-N5 73°; N5-C6-C7-C8 -31°; C6-C7-C8-O9 67°; C7-C8-O9-H23 -54°; hydrogen bond O9-H···N5 1.98 Å | 0.17 |
| 4 | C1-N2-C4-N5 -155°; N5-C6-C7-C8 77°; C6-C7-C8-O9 179°; C7-C8-O9-H23 175° | 0.36 |
| 5 | C1-N2-C4-N5 80°; N5-C6-C7-C8 -158°; C6-C7-C8-O9 64°; C7-C8-O9-H23 -59° | 0.88 |

O=C(Nc1cncnc1)Nc1cnc2c(n1)CC2:

| conformer | shape | relative energy (kcal/mol) |
| --- | --- | --- |
| 1 | O1-C2-N3-C4 0°; C2-N3-C4-C5 0°; O1-C2-N10-C11 180°; C2-N10-C11-C12 -180°; hydrogen bond N3-H···N16 1.88 Å | 0.00 |
| 2 | O1-C2-N3-C4 0°; C2-N3-C4-C5 -1°; O1-C2-N10-C11 0°; C2-N10-C11-C12 0° | 4.58 |
| 3 | O1-C2-N3-C4 179°; C2-N3-C4-C5 126°; O1-C2-N10-C11 -1°; C2-N10-C11-C12 -9° | 5.72 |
| 4 | O1-C2-N3-C4 2°; C2-N3-C4-C5 161°; O1-C2-N10-C11 -178°; C2-N10-C11-C12 -46° | 6.70 |

N[C@H]1CCC[C@@H](C(F)(F)F)S1:

| conformer | shape | relative energy (kcal/mol) |
| --- | --- | --- |
| 1 | H12-N1-C2-C3 179°; C5-C6-C7-F8 -179°; N1 on C2 equatorial; C7 on C6 equatorial | 0.00 |
| 2 | H12-N1-C2-C3 51°; C5-C6-C7-F8 60°; N1 on C2 equatorial; C7 on C6 equatorial | 2.57 |
| 3 | H12-N1-C2-C3 -174°; C5-C6-C7-F8 63° | 4.87 |

FC(F)(F)CCCBr:

| conformer | shape | relative energy (kcal/mol) |
| --- | --- | --- |
| 1 | F1-C2-C5-C6 -179°; C2-C5-C6-C7 179°; C5-C6-C7-Br8 65° | 0.00 |
| 2 | F1-C2-C5-C6 -171°; C2-C5-C6-C7 -67°; C5-C6-C7-Br8 -62° | 0.52 |
| 3 | F1-C2-C5-C6 60°; C2-C5-C6-C7 180°; C5-C6-C7-Br8 -179° | 0.75 |
| 4 | F1-C2-C5-C6 -69°; C2-C5-C6-C7 66°; C5-C6-C7-Br8 172° | 1.24 |
| 5 | F1-C2-C5-C6 171°; C2-C5-C6-C7 65°; C5-C6-C7-Br8 -96° | 4.46 |

COC[C@H]1CN1c1ccc(F)cc1:

| conformer | shape | relative energy (kcal/mol) |
| --- | --- | --- |
| 1 | C1-O2-C3-C4 177°; O2-C3-C4-C5 -155°; C5-N6-C7-C8 -131° | 0.00 |
| 2 | C1-O2-C3-C4 84°; O2-C3-C4-C5 -153°; C5-N6-C7-C8 61° | 0.37 |
| 3 | C1-O2-C3-C4 180°; O2-C3-C4-C5 89°; C5-N6-C7-C8 57° | 0.75 |
| 4 | C1-O2-C3-C4 177°; O2-C3-C4-C5 -159°; C5-N6-C7-C8 -44° | 1.18 |
| 5 | C1-O2-C3-C4 -79°; O2-C3-C4-C5 -151°; C5-N6-C7-C8 -133° | 1.55 |